## Isomers (computed, isolated molecules, 298.15 K, ±0.9 kJ/mol)

### C5H10FNO

isomer: relative enthalpy (kJ/mol)
N[C@H](CCF)[C@H]1CO1: 0.0
N[C@H](CCF)[C@@H]1CO1: 1.3

### C3H2ClN3

Clc1ncncn1: 0.0
Clc1cnncn1: 109.0
Clc1nccnn1: 116.6
Clc1ccnnn1: 178.9

### C11H12ClN

C=C(/C=C/c1ccc(N)cc1)CCl: 0.0
C=C(/C=C\c1ccc(N)cc1)CCl: 20.2

### C4H6BrNO2

O/N=C(\CBr)[C@H]1CO1: 0.0
O/N=C(/CBr)[C@H]1CO1: 4.4